**Calculated bond lengths and angles (isolated molecules, atoms numbered as in the SMILES, hydrogens last)**

O=C(/C=C\CF)C[SiH3]

bond: length (Å)
- O1=C2: 1.220
- C2-C3: 1.479
- C3=C4: 1.339
- C4-C5: 1.493
- C5-F6: 1.390
- C2-C7: 1.500
- C7-Si8: 1.885

angle: value (degrees)
- O1-C2-C3: 121.2
- O1-C2-C7: 121.8
- C3-C2-C7: 117.0
- C2-C3-C4: 122.4
- C3-C4-C5: 126.5
- C4-C5-F6: 108.2
- C2-C7-Si8: 111.4

CO[C@](O)(F)Cc1ccc([N+](=O)[O-])cc1

bond: length (Å)
- C1-O2: 1.430
- O2-C3: 1.356
- C3-O4: 1.379
- C3-F5: 1.395
- C3-C6: 1.522
- C6-C7: 1.502
- C7:C8: 1.396
- C8:C9: 1.387
- C9:C10: 1.386
- C10-N11: 1.469
- N11=O12: 1.222
- N11-O13: 1.222
- C10:C14: 1.385
- C14:C15: 1.389
- C15:C7: 1.396

angle: value (degrees)
- C1-O2-C3: 115.0
- O2-C3-O4: 110.0
- O2-C3-F5: 109.7
- O2-C3-C6: 108.3
- O4-C3-F5: 107.0
- O4-C3-C6: 114.2
- F5-C3-C6: 107.6
- C3-C6-C7: 112.2
- C6-C7-C8: 120.6
- C6-C7-C15: 120.4
- C8-C7-C15: 119.0
- C7-C8-C9: 120.9
- C8-C9-C10: 118.5
- C9-C10-N11: 118.9